Proton affinities of CC(=O)c1cccc(C(=O)OCN(C)C)c1 (computed, isolated molecules, 298.15 K, from a machine-learned potential, ±0.6 kcal/mol):

ion formed	atom	proton affinity (kcal/mol)
CC(=O)c1cccc(C(=O)OC[NH+](C)C)c1	N	227.0
CC(=[OH+])c1cccc(C(=O)OCN(C)C)c1	O	205.6